Computed deprotonation enthalpies (gas phase, 298.15 K, machine-learned potential, ±0.016 eV)

C=CN:

ion formed	atom	deprotonation enthalpy (eV)
C=C[NH-]	N	16.265

C=CN[N+](=O)[O-]:

ion formed	atom	deprotonation enthalpy (eV)
C=C[N-][N+](=O)[O-]	N	14.442

C=COO:

ion formed	atom	deprotonation enthalpy (eV)
C=CO[O-]	O	15.611